Computed electron affinities of radicals (isolated molecules, 298.15 K, ±0.5 kcal/mol)

radical: anion; electron affinity (kcal/mol)
C[C](C#N)CCO: C[C-](C#N)CCO; 30.7
c1nnc2c(n1)SC1CC[N]C1C2: c1nnc2c(n1)SC1CC[N-]C1C2; 36.8
CC(C#N)CC[O]: CC(C#N)CC[O-]; 55.4
CSc1cccc(S(=O)(=O)[N]CCN)c1: CSc1cccc(S(=O)(=O)[N-]CCN)c1; 77.2